Enthalpies of isomers of C12H22N2O4S, computed (gas phase, 298.15 K, ±0.8 kcal/mol)

isomer: relative enthalpy (kcal/mol)
CC(C)(C)[C@@H]1C[C@@H]2C[C@@]([N+](=O)[O-])(S(C)(=O)=O)[C@@H]2CN1: 51.5
CO[C@@H]1[C@@H](OC)[C@H](S(C)(=O)=O)[C@H]2N[C@@H]3NCC[C@@H]3[C@H]21: 0.0